Enthalpies of isomers (computed, gas phase, 298.15 K):

C7H9NO2 (±0.2 kcal/mol)

isomer: ΔH relative to the lowest isomer listed (kcal/mol)
CC(=O)C/C=C\[C@@H](O)C#N: 0.0
CC(=O)C/C=C/[C@@H](O)C#N: 0.5

C7H11NO2 (±0.2 kcal/mol)

O=C[C@@H]1CC[C@@H](C=O)NC1: 0.0
O=C[C@@H]1CC[C@H](C=O)NC1: 0.5

C16H23F3O2 (±0.9 kcal/mol)

O=C(C[C@@H]1CCC[C@@H]2[C@H](OC(F)(F)F)[C@H]12)C1CCCCC1: 0.0
C[C@@H]1[C@H]2CC[C@@]12CC(=O)[C@@H]1CCC[C@@H](OC(F)(F)F)CC1: 22.4

C11H16N4O (±0.7 kcal/mol)

NC(=O)[C@@H]1CCCC[C@@H]1Nc1cnccn1: 0.0
O=C(Nc1cccnn1)NC1CCCCC1: 12.5
CC(=O)c1cncc(N[C@@H]2CCCNC2)n1: 22.3
c1cc2c(cn1)[C@@H]1NCNC[C@H]1CNCO2: 40.3
CC/C(=N/O)c1cnnc2c1CCCCN2: 68.8
C#CCCN(NC(C)C)c1cnnc(O)c1: 98.2

C11H11ClN6O (±0.8 kcal/mol)

O=C(Nc1[nH]nnc1Cl)N[C@@H]1CCc2cnccc21: 0.0
CNc1ccc(/C(Cl)=C/n2cnnn2)cc1/C=N/O: 70.2

C5H10F2O2 (±0.19 kcal/mol)

O[C@@H](CF)[C@@H](O)CCF: 0.0
O[C@H](CCF)[C@@H](O)CF: 0.0

C4H8N2O2 (±0.4 kcal/mol)

NCC(=O)CC(N)=O: 0.0
CO/C=N/CC(N)=O: 13.2
N[C@@H]1CC(=O)N(O)C1: 38.8
CC(=O)O/N=C/CN: 45.9
NC/C=C/C[N+](=O)[O-]: 88.0

C7H8BrCl2NO2S2 (±0.2 kcal/mol)

O=C[C@@H](Cl)C(=O)[C@]1(Cl)NC[C@@](S)(Br)CS1: 0.0
O=C[C@@H](Cl)C(=O)[C@@]1(Cl)NC[C@@](S)(Br)CS1: 0.6
O=C[C@@H](Cl)C(=O)[C@]1(Cl)NC[C@](S)(Br)CS1: 0.6
O=C[C@@H](Cl)C(=O)[C@@]1(Cl)NC[C@](S)(Br)CS1: 0.9